# Computed geometry and vibrations (gas phase, Å, at the energy minimum)

## N#CCC(CO)CO, C5H9NO2

17
C5H9NO2
H 0.521 0.903 -1.732
H 1.310 -0.155 1.700
H 1.524 -0.531 -1.439
H -0.785 1.154 1.047
O 0.644 -0.793 1.977
H -0.643 -2.073 1.116
H 0.965 -2.095 0.392
H -0.782 -1.065 -1.050
C 0.190 -1.442 0.807
C -0.277 -0.475 -0.281
N -2.271 2.049 -1.580
H -2.087 0.001 0.808
C 0.887 0.219 -0.964
H 2.307 1.451 -0.403
C -1.278 0.529 0.305
C -1.849 1.387 -0.732
O 1.625 0.935 0.029

Vibrational wavenumbers, cm⁻¹: 56, 108, 149, 166, 252, 266, 270, 365, 370, 437, 538, 547, 689, 812, 907, 944, 958, 990, 1006, 1095, 1145, 1146, 1199, 1232, 1256, 1285, 1300, 1372, 1391, 1405, 1458, 1459, 1474, 1515, 1533, 2295, 3006, 3023, 3050, 3072, 3077, 3090, 3132, 3789, 3866
Zero-point energy: 3.874 eV
Entropy at 298.15 K (vibrations below 60 cm^-1 counted as 60): 385.9 J/(mol K)
Rotational constants (GHz): 3.232, 1.356, 1.139

## NC(CO)CO, C3H9NO2

15
C3H9NO2
H -0.234 -1.575 -1.025
H 1.209 -2.009 -0.388
H 0.520 0.761 -1.814
H -1.585 0.656 -0.777
C -1.083 -0.290 0.826
H 1.965 1.078 -0.061
H 0.963 -0.607 1.330
H -1.261 0.491 1.573
O 0.280 1.466 -1.200
H 0.593 1.835 0.766
O -1.921 -0.114 -0.303
H -1.362 -1.247 1.264
C 0.877 1.082 0.032
C 0.394 -0.303 0.448
N 0.645 -1.222 -0.669

Vibrational wavenumbers, cm⁻¹: 96, 127, 168, 255, 314, 380, 468, 524, 663, 756, 808, 873, 939, 980, 1006, 1064, 1110, 1132, 1199, 1226, 1253, 1349, 1375, 1395, 1407, 1430, 1464, 1508, 1522, 1644, 3010, 3028, 3045, 3089, 3103, 3518, 3620, 3748, 3760
Zero-point energy: 3.618 eV
Entropy at 298.15 K (vibrations below 60 cm^-1 counted as 60): 343.9 J/(mol K)
Rotational constants (GHz): 4.264, 3.172, 2.580